Geometry of COCCOC(=O)/C=C\C(F)(F)F, C7H9F3O3 (calculated, isolated molecules, Å, at the energy minimum)

22
C7H9F3O3
C -1.7759 -0.5404 2.9826
O -0.6081 -0.0612 2.3567
C -0.8942 0.9917 1.4715
C 0.3720 1.4003 0.7781
O 0.7246 0.3437 -0.1290
C 1.8202 0.5645 -0.8511
O 2.5336 1.5305 -0.7460
C 2.1085 -0.5375 -1.8081
C 1.2327 -1.2328 -2.5316
C -0.2594 -1.0624 -2.5462
F -0.8579 -1.6826 -1.5274
F -0.7511 -1.5981 -3.6727
F -0.6423 0.2168 -2.5255
H -2.4860 -0.9274 2.2462
H -1.4790 -1.3428 3.6507
H -2.2648 0.2489 3.5620
H -1.2916 1.8567 2.0174
H -1.6402 0.6826 0.7305
H 1.1812 1.5451 1.4912
H 0.2287 2.3203 0.2128
H 3.1637 -0.7254 -1.9456
H 1.5854 -1.9903 -3.2163

Rotational constants (GHz): 1.022, 0.517, 0.391